Enthalpies of homolysis, calculated (gas phase, 298.15 K, from a machine-learned potential, ±1.9 kJ/mol)

**CC(C)(C)CC(=N)N**

bond: radicals formed; enthalpy of homolysis (kJ/mol)
C-C: methyl radical ([CH3]) + C[C](C)CC(=N)N; 362.9
C-C: tert-butyl radical (C[C](C)C) + [CH2]C(=N)N; 333.3
C-C: [CH2]C(C)(C)C + N=[C]N; 375.4
C-N: CC(C)(C)C[C]=N + amino radical ([NH2]); 400.8
C-H: [CH2]C(C)(C)CC(=N)N + hydrogen atom ([H]); 427.4
C-H: CC(C)(C)[CH]C(=N)N + hydrogen atom ([H]); 397.5
N-H: CC(C)(C)CC(=[N])N + hydrogen atom ([H]); 401.7
N-H: CC(C)(C)CC([NH])=N + hydrogen atom ([H]); 419.4

**CN(C)CC(=N)N**

C-N: methyl radical ([CH3]) + C[N]CC(=N)N; 331.4
C-N: C[N]C + [CH2]C(=N)N; 313.4
C-C: [CH2]N(C)C + N=[C]N; 350.0
C-N: CN(C)C[C]=N + amino radical ([NH2]); 413.0
C-H: [CH2]N(C)CC(=N)N + hydrogen atom ([H]); 393.0
C-H: CN(C)[CH]C(=N)N + hydrogen atom ([H]); 366.6
N-H: CN(C)CC(=[N])N + hydrogen atom ([H]); 402.9
N-H: CN(C)CC([NH])=N + hydrogen atom ([H]); 423.3

**COC(=O)CC(=N)N**

C-O: methyl radical ([CH3]) + N=C(N)CC([O])=O; 374.9
C-O: methoxy radical (C[O]) + N=C(N)C[C]=O; 423.4
C-C: CO[C]=O + [CH2]C(=N)N; 365.1
C-C: [CH2]C(=O)OC + N=[C]N; 361.5
C-N: COC(=O)C[C]=N + amino radical ([NH2]); 417.0
C-H: [CH2]OC(=O)CC(=N)N + hydrogen atom ([H]); 418.2
C-H: COC(=O)[CH]C(=N)N + hydrogen atom ([H]); 372.9
N-H: COC(=O)CC(=[N])N + hydrogen atom ([H]); 402.3
N-H: COC(=O)CC([NH])=N + hydrogen atom ([H]); 425.0

**COCC(=N)N**

C-O: methyl radical ([CH3]) + N=C(N)C[O]; 347.7
C-O: methoxy radical (C[O]) + [CH2]C(=N)N; 330.6
C-C: [CH2]OC + N=[C]N; 362.7
C-N: COC[C]=N + amino radical ([NH2]); 412.3
C-H: [CH2]OCC(=N)N + hydrogen atom ([H]); 405.9
C-H: CO[CH]C(=N)N + hydrogen atom ([H]); 364.9
N-H: COCC(=[N])N + hydrogen atom ([H]); 401.8
N-H: COCC([NH])=N + hydrogen atom ([H]); 418.2

**COc1ccc(CC(=N)N)cc1**

C-O: methyl radical ([CH3]) + N=C(N)Cc1ccc([O])cc1; 271.7
C-O: methoxy radical (C[O]) + N=C(N)Cc1cc[c]cc1; 426.9
C-C: COc1cc[c]cc1 + [CH2]C(=N)N; 408.6
C-C: [CH2]c1ccc(OC)cc1 + N=[C]N; 326.6
C-N: COc1ccc(C[C]=N)cc1 + amino radical ([NH2]); 410.7
C-H: [CH2]Oc1ccc(CC(=N)N)cc1 + hydrogen atom ([H]); 408.9
C-H: COc1[c]cc(CC(=N)N)cc1 + hydrogen atom ([H]); 471.3
C-H: COc1c[c]c(CC(=N)N)cc1 + hydrogen atom ([H]); 471.8
C-H: COc1ccc([CH]C(=N)N)cc1 + hydrogen atom ([H]); 359.5
N-H: COc1ccc(CC(=[N])N)cc1 + hydrogen atom ([H]); 400.1
N-H: COc1ccc(CC([NH])=N)cc1 + hydrogen atom ([H]); 421.8

**CS(=O)(=O)CC(=N)N**

C-S: methyl radical ([CH3]) + N=C(N)C[S](=O)=O; 310.1
C-S: C[S](=O)=O + [CH2]C(=N)N; 278.5
C-C: [CH2]S(C)(=O)=O + N=[C]N; 393.5
C-N: CS(=O)(=O)C[C]=N + amino radical ([NH2]); 419.1
C-H: [CH2]S(=O)(=O)CC(=N)N + hydrogen atom ([H]); 440.2
C-H: CS(=O)(=O)[CH]C(=N)N + hydrogen atom ([H]); 403.0
N-H: CS(=O)(=O)CC(=[N])N + hydrogen atom ([H]); 404.0
N-H: CS(=O)(=O)CC([NH])=N + hydrogen atom ([H]); 428.6

**CSCC(=N)N**

C-S: methyl radical ([CH3]) + N=C(N)C[S]; 314.5
C-S: C[S] + [CH2]C(=N)N; 284.4
C-C: [CH2]SC + N=[C]N; 350.7
C-N: CSC[C]=N + amino radical ([NH2]); 413.7
C-H: [CH2]SCC(=N)N + hydrogen atom ([H]); 397.8
C-H: CS[CH]C(=N)N + hydrogen atom ([H]); 367.2
N-H: CSCC(=[N])N + hydrogen atom ([H]); 401.6
N-H: CSCC([NH])=N + hydrogen atom ([H]); 424.9

**C[Si](C)(C)CC(=N)N**

C-Si: methyl radical ([CH3]) + C[Si](C)CC(=N)N; 389.3
C-Si: C[Si](C)C + [CH2]C(=N)N; 361.5
C-C: [CH2][Si](C)(C)C + N=[C]N; 376.2
C-N: C[Si](C)(C)C[C]=N + amino radical ([NH2]); 402.3
C-H: [CH2][Si](C)(C)CC(=N)N + hydrogen atom ([H]); 423.6
C-H: C[Si](C)(C)[CH]C(=N)N + hydrogen atom ([H]); 399.7
N-H: C[Si](C)(C)CC(=[N])N + hydrogen atom ([H]); 404.0
N-H: C[Si](C)(C)CC([NH])=N + hydrogen atom ([H]); 421.2